## Geometry and vibrations, calculated (isolated molecules, Å, at the energy minimum)

### CC(=O)c1cc2ccc(S)cc2o1, C10H8O2S

21
CC(=O)c1cc2ccc(S)cc2o1 C10H8O2S
C 1.4453 2.3649 1.2603
C 2.2956 1.7811 2.3528
H 0.1386 -2.5787 0.5699
C -0.7503 0.3779 -0.9322
C -0.1348 -0.5409 -0.0772
H 2.8417 2.5808 2.8416
H -0.4578 2.6272 -0.9671
H -2.1553 0.5791 -2.5667
H 2.9861 1.0472 1.9388
O 0.7076 0.0902 0.7812
H -2.6051 -1.8423 -2.6714
O 1.4054 3.5536 1.0132
C -0.3637 -1.9076 -0.1108
C -1.6574 -0.0970 -1.8870
H 1.6675 1.2570 3.0724
C -1.9065 -1.4540 -1.9431
C -1.2678 -2.3550 -1.0654
H -0.9012 -4.5162 -0.2709
C 0.6277 1.4303 0.4694
C -0.2345 1.6597 -0.5541
S -1.6813 -4.0575 -1.2537

Frequencies (harmonic, cm-1): 60, 71, 117, 117, 125, 159, 231, 260, 300, 325, 379, 414, 429, 535, 537, 588, 614, 656, 659, 706, 757, 816, 832, 856, 863, 914, 936, 957, 966, 985, 1045, 1080, 1096, 1152, 1203, 1240, 1267, 1315, 1330, 1374, 1399, 1457, 1471, 1480, 1508, 1601, 1626, 1660, 1746, 2719, 3052, 3124, 3172, 3187, 3207, 3209, 3271
Zero-point energy: 401.7 kJ/mol
Entropy at 298.15 K (vibrations below 60 cm^-1 counted as 60): 451.8 J/(mol K)
Rotational constants (GHz): 2.226, 0.337, 0.294

### C(=C/[C@H]1C[C@@H]1c1ccccc1)/Cc1ccccc1, C18H18

36
C(=C/[C@H]1C[C@@H]1c1ccccc1)/Cc1ccccc1 C18H18
C 2.2267 0.6243 1.4677
H 0.7382 0.2508 -2.9129
H -1.3766 0.2595 -4.1801
H 0.1261 -3.3681 3.2016
C -2.3124 1.7276 -2.9241
C 1.3696 1.6558 -0.7280
H -0.8561 3.1932 -0.2410
C -1.2654 0.9026 -3.3182
H -1.4553 -4.5952 -0.5848
C 1.3225 1.5728 0.7951
C -2.1529 2.5494 -1.8132
C 1.8521 -0.3706 2.2793
H 2.6196 -1.0293 2.6679
H -1.3390 -2.2466 -1.3799
C -0.9584 2.5467 -1.1032
C -0.6672 -4.1267 1.3563
C -0.5339 -1.5034 0.4586
H 2.9326 2.9513 0.1554
H 0.4001 -1.0500 3.6859
C 0.4346 -0.7143 2.6490
C 0.1009 1.7212 -1.4892
H 1.2696 3.6965 0.1407
H -0.2026 0.1671 2.5761
H -0.4839 -0.4833 0.0989
H -3.2423 1.7300 -3.4744
C -1.0139 -2.5010 -0.3802
H 2.1350 1.0443 -1.1870
C 1.8642 2.7951 0.1167
H 0.3237 1.6640 1.2005
C -0.1167 -1.8034 1.7571
H 3.2818 0.7322 1.2377
H -0.7193 -5.1460 1.7132
C -0.0714 0.9002 -2.6053
C -1.0802 -3.8182 0.0661
C -0.1895 -3.1233 2.1952
H -2.9606 3.1949 -1.4975

Frequencies (harmonic, cm-1): 11, 26, 33, 47, 62, 108, 154, 182, 220, 274, 276, 344, 372, 405, 410, 412, 458, 494, 528, 560, 581, 611, 627, 628, 708, 710, 732, 759, 765, 779, 841, 850, 855, 859, 873, 919, 924, 933, 951, 982, 985, 988, 989, 1002, 1005, 1014, 1017, 1021, 1048, 1051, 1068, 1085, 1100, 1105, 1116, 1152, 1171, 1173, 1198, 1202, 1210, 1222, 1225, 1249, 1281, 1312, 1319, 1335, 1341, 1358, 1364, 1411, 1458, 1482, 1486, 1496, 1505, 1531, 1538, 1629, 1632, 1651, 1654, 1701, 3050, 3096, 3138, 3138, 3162, 3165, 3168, 3169, 3170, 3172, 3174, 3185, 3186, 3192, 3194, 3204, 3207, 3230
Zero-point energy: 802.4 kJ/mol
Entropy at 298.15 K (vibrations below 60 cm^-1 counted as 60): 524.8 J/(mol K)
Rotational constants (GHz): 0.568, 0.309, 0.223

### C(=C\[C@H]1C[C@@H]1c1ccccc1)/Cc1ccccc1, C18H18

36
C(=C\[C@H]1C[C@@H]1c1ccccc1)/Cc1ccccc1 C18H18
C 3.0314 -2.8750 -0.2388
C 0.8703 -3.5956 0.5088
H 1.5668 -2.2756 2.7177
H 3.7486 -3.7709 -2.0507
C -1.8733 2.3722 -0.3384
C -3.5352 3.1453 1.2437
C 1.5037 -0.4853 1.5714
H 0.4437 1.9261 1.0247
H -1.1538 0.4844 -1.1660
C 0.9643 -0.0934 0.4157
H 0.9209 -0.7879 -0.4185
C 2.0004 -2.8007 0.6963
H 0.6990 2.9551 -1.2086
H 0.0616 -3.5445 1.2267
C 0.5355 1.8878 -1.1806
C 2.0827 -1.8469 1.8543
H -4.6965 4.8488 0.6409
C -3.9125 4.1572 0.3667
C -0.8033 1.4042 -0.7123
C 2.9381 -3.7236 -1.3368
C -2.5230 2.2602 0.8915
H -3.5588 5.0630 -1.5467
H -2.2231 1.4766 1.5754
H 3.9129 -2.2607 -0.1052
H 1.5417 0.2212 2.3954
H -1.7563 3.4870 -2.1635
C 0.7713 -4.4457 -0.5874
C 1.8057 -4.5107 -1.5149
H 1.0430 1.3212 -1.9474
H -0.1109 -5.0570 -0.7165
H -4.0252 3.0490 2.2024
C 0.4035 1.2469 0.1825
H 1.7309 -5.1711 -2.3670
H 3.1267 -1.7295 2.1565
C -3.2721 4.2774 -0.8615
C -2.2584 3.3905 -1.2097

Frequencies (harmonic, cm-1): 9, 22, 27, 46, 51, 100, 140, 174, 184, 242, 301, 326, 338, 400, 411, 411, 427, 482, 495, 513, 584, 627, 629, 645, 710, 711, 740, 768, 773, 796, 816, 859, 861, 879, 916, 929, 934, 954, 957, 963, 986, 990, 992, 1004, 1005, 1010, 1019, 1022, 1049, 1051, 1064, 1098, 1099, 1107, 1119, 1171, 1172, 1184, 1195, 1198, 1202, 1213, 1233, 1246, 1271, 1314, 1334, 1334, 1344, 1350, 1362, 1376, 1439, 1479, 1487, 1488, 1498, 1534, 1536, 1627, 1633, 1653, 1655, 1720, 3021, 3056, 3133, 3137, 3138, 3140, 3158, 3170, 3171, 3173, 3176, 3185, 3186, 3195, 3195, 3206, 3206, 3232
Zero-point energy: 800.9 kJ/mol
Entropy at 298.15 K (vibrations below 60 cm^-1 counted as 60): 532.2 J/(mol K)
Rotational constants (GHz): 1.028, 0.154, 0.151

### C#C[C@H](NC(=O)c1ccccc1)S(C)(=O)=O, C11H11NO3S

27
C#C[C@H](NC(=O)c1ccccc1)S(C)(=O)=O C11H11NO3S
C -0.6836 0.1042 0.5422
H 3.7215 1.2269 1.6237
O 0.5077 -1.3597 -3.0061
C -1.6468 0.9164 -2.8146
C -0.7862 -2.7443 -1.2209
N -0.4893 0.3623 -0.7849
C -1.7774 1.7220 -3.6985
O -1.6833 -0.4670 0.9443
H 0.3176 0.8712 -1.0988
H -2.3623 -0.3362 -1.2626
H -1.9094 2.4306 -4.4786
H -1.7734 -2.8152 -0.7744
C 0.4030 0.5567 1.4579
S -0.8353 -1.6062 -2.5694
C 2.6972 1.1157 1.9486
H 3.1108 1.6716 3.9780
C 1.7240 0.7171 1.0393
C 2.3533 1.3602 3.2731
H 0.7699 1.3797 4.7239
O -1.8400 -2.0332 -3.4937
H 2.0141 0.4984 0.0199
C 1.0365 1.1942 3.6935
H -0.4923 -3.6921 -1.6663
C -1.4338 -0.0728 -1.7699
C 0.0650 0.7853 2.7910
H -0.0478 -2.4203 -0.4946
H -0.9597 0.6346 3.0980

Frequencies (harmonic, cm-1): 26, 36, 45, 71, 89, 111, 148, 173, 196, 225, 255, 271, 302, 336, 362, 392, 409, 425, 457, 491, 503, 549, 587, 624, 664, 673, 685, 702, 721, 750, 772, 812, 865, 878, 950, 968, 984, 997, 1015, 1018, 1026, 1048, 1097, 1111, 1173, 1177, 1192, 1205, 1250, 1269, 1326, 1340, 1355, 1356, 1388, 1450, 1462, 1482, 1522, 1549, 1630, 1652, 1731, 2188, 3066, 3093, 3171, 3176, 3187, 3189, 3200, 3210, 3216, 3460, 3653
Zero-point energy: 533.1 kJ/mol
Entropy at 298.15 K (vibrations below 60 cm^-1 counted as 60): 527.7 J/(mol K)
Rotational constants (GHz): 1.011, 0.252, 0.246

### CC(=O)[C@H]1CC[C@H](Br)C[C@H]1N, C8H14BrNO

25
CC(=O)[C@H]1CC[C@H](Br)C[C@H]1N C8H14BrNO
Br -0.7666 -3.9883 -0.7367
H 1.6601 0.3042 -1.4860
H 0.6863 -1.8601 -2.2545
C 0.5049 0.4461 0.3071
H -1.5574 -1.7058 -1.2213
H -0.8726 0.2135 1.9669
H -1.6428 0.3682 0.3889
H 0.9217 1.8838 2.5995
C 0.6664 -0.0070 -1.1458
H -0.3640 0.1708 -2.8962
H -0.0736 -2.0514 1.4126
C -0.7998 -0.0776 0.9189
N -0.4026 0.5653 -1.9648
H 1.4272 -1.9651 -0.6638
C -0.7112 -2.0350 -0.6256
H 1.3358 0.0181 0.8846
C 0.6472 1.9502 0.4592
C 0.4707 2.5242 1.8426
C -0.8724 -1.6011 0.8172
C 0.5914 -1.5322 -1.2181
H -0.5943 2.5956 2.0668
O 0.9023 2.6695 -0.4848
H -0.2418 1.5602 -2.0581
H -1.8195 -1.9647 1.2144
H 0.9044 3.5186 1.8770

Frequencies (harmonic, cm-1): 54, 73, 130, 153, 186, 199, 208, 246, 286, 335, 336, 371, 413, 443, 509, 545, 601, 664, 727, 806, 848, 871, 901, 924, 949, 977, 996, 1024, 1042, 1052, 1097, 1113, 1129, 1181, 1190, 1214, 1243, 1269, 1278, 1318, 1331, 1345, 1372, 1380, 1390, 1396, 1407, 1428, 1475, 1483, 1486, 1493, 1502, 1653, 1761, 2988, 3002, 3033, 3042, 3046, 3052, 3088, 3096, 3104, 3118, 3131, 3162, 3498, 3583
Zero-point energy: 566.7 kJ/mol
Entropy at 298.15 K (vibrations below 60 cm^-1 counted as 60): 448.1 J/(mol K)
Rotational constants (GHz): 2.139, 0.344, 0.313

### CC(=O)[C@H]1CC[C@H](Br)C[C@@H]1N, C8H14BrNO

25
CC(=O)[C@H]1CC[C@H](Br)C[C@@H]1N C8H14BrNO
Br 0.1609 0.8349 -4.0869
H 1.5746 1.2320 -1.5015
H 2.2442 -0.3126 0.3138
C -1.1799 -0.1583 -0.1833
C 0.1206 0.0753 0.5755
H 1.0640 -0.6200 3.8555
C 0.0888 -0.5598 1.9526
H 1.1883 -1.5657 -0.3179
H 0.2559 1.1549 0.7020
H -0.0710 -1.0905 -2.5768
H -3.1243 0.4370 -0.0071
H 0.5670 0.9948 3.3062
O -0.6334 -1.5035 2.1993
H -0.9980 1.5824 -1.4286
H -2.0287 0.3245 -2.1056
H -1.2914 -1.2416 -0.3198
C 1.3862 0.1607 -1.6025
C 1.3081 -0.4833 -0.2194
N -2.2907 0.4212 0.5666
C 0.9932 0.0391 2.9961
C -1.1031 0.5023 -1.5557
H 1.9829 0.2448 2.5905
H 2.2079 -0.2636 -2.1782
H -2.4980 -0.1668 1.3643
C 0.0761 -0.0383 -2.3389

Frequencies (harmonic, cm-1): 59, 62, 120, 140, 152, 188, 206, 220, 281, 300, 325, 414, 432, 445, 451, 513, 593, 612, 732, 806, 849, 895, 902, 932, 966, 974, 1002, 1023, 1045, 1078, 1107, 1129, 1135, 1176, 1189, 1219, 1251, 1267, 1281, 1310, 1316, 1351, 1368, 1369, 1390, 1396, 1401, 1434, 1473, 1484, 1489, 1496, 1505, 1659, 1765, 2983, 3025, 3034, 3039, 3043, 3044, 3082, 3086, 3095, 3108, 3116, 3164, 3499, 3581
Zero-point energy: 565.7 kJ/mol
Entropy at 298.15 K (vibrations below 60 cm^-1 counted as 60): 455.5 J/(mol K)
Rotational constants (GHz): 1.978, 0.340, 0.307